Geometry, computed (gas phase, Å, at the energy minimum):

**CCN(C=O)CC#N, C5H8N2O**

Rotational constants (GHz): 2.288, 1.759, 1.123

16
CCN(C=O)CC#N C5H8N2O
H 1.531 1.239 0.104
C -2.237 0.265 0.099
C 1.002 0.085 -1.639
C 0.643 0.793 -0.342
H 1.446 0.794 -2.336
C 0.693 -0.350 1.839
C -1.199 -0.731 0.401
H 1.716 -0.717 -1.457
O 0.264 -1.080 2.707
N -3.027 1.064 -0.169
H -1.142 -1.431 -0.433
H 1.646 0.188 1.930
N 0.076 -0.101 0.652
H 0.121 -0.337 -2.119
H -1.468 -1.284 1.300
H -0.064 1.601 -0.536

**C=C[C@](CSc1cnncn1)([P@](C)CCC)C(C)(C)c1nnns1, C15H23N6PS2**

Rotational constants (GHz): 0.250, 0.147, 0.119

47
C=C[C@](CSc1cnncn1)([P@](C)CCC)C(C)(C)c1nnns1 C15H23N6PS2
N 3.232 2.096 1.884
H 1.475 2.452 -0.258
H 0.970 -0.620 -4.220
C -4.051 1.489 2.171
H -0.621 -1.229 -4.677
H -2.047 1.467 5.237
C 0.583 2.167 -0.811
H -1.479 -3.595 -0.496
H 0.510 2.827 -1.677
N 4.071 2.140 0.917
N 2.406 1.024 1.894
N -3.847 1.936 4.405
C 2.635 -1.939 -0.331
H 2.174 -2.922 -0.392
H 1.046 -2.644 1.840
C -1.141 -2.694 -0.003
C 1.841 -1.043 0.627
H 0.036 0.792 1.574
C -0.895 0.424 -2.426
C -0.447 -0.082 1.142
H -0.030 1.686 -3.955
C -2.618 1.461 4.319
H 3.647 -2.072 0.052
C 2.624 0.222 0.877
H -1.600 1.122 -1.975
C 0.404 -0.677 0.017
C 0.017 -0.344 -4.670
C -0.646 0.784 -3.894
H 0.244 -2.272 -1.493
S -2.113 0.403 0.612
H -0.583 -0.799 1.948
H -4.673 1.513 1.286
H -0.297 2.322 -0.188
H 1.342 -1.147 2.757
H 2.691 -1.517 -1.334
H 0.204 -0.058 -5.704
C -0.182 -1.947 -0.549
N -4.587 1.945 3.281
N -1.999 0.973 3.229
S 3.890 0.819 -0.091
P 0.702 0.460 -1.483
H -1.601 1.035 -4.359
H -1.625 -2.433 0.927
H 2.692 -2.158 2.259
H -1.338 -0.571 -2.363
C -2.730 0.990 2.131
C 1.710 -1.789 1.962

**N#CCCCCCC(F)(F)F, C7H10F3N**

Rotational constants (GHz): 2.753, 0.343, 0.328

21
N#CCCCCCC(F)(F)F C7H10F3N
C 2.555 1.605 0.377
C -0.856 -0.274 0.296
H 3.062 2.150 1.172
H -1.463 0.524 0.729
F -3.626 -2.094 -1.345
N 4.151 -0.278 -0.500
C 3.461 0.566 -0.115
F -3.750 -0.548 0.151
H 2.373 2.307 -0.436
H 0.634 1.832 1.283
C 1.234 1.016 0.877
H 1.070 -0.500 -0.636
H -0.655 -0.990 1.095
H -1.857 -0.262 -1.623
C 0.456 0.301 -0.217
H -1.076 -1.792 -1.234
C -1.639 -0.959 -0.814
C -2.956 -1.508 -0.345
F -2.804 -2.426 0.619
H 1.436 0.327 1.699
H 0.254 1.001 -1.033

**C[C@H]1SC[C@H](C(=O)Nc2ccccc2N(C)C)[C@H]1N, C14H21N3OS**

Rotational constants (GHz): 0.673, 0.194, 0.160

40
C[C@H]1SC[C@H](C(=O)Nc2ccccc2N(C)C)[C@H]1N C14H21N3OS
C -2.420 -3.686 1.346
C 1.150 -0.631 1.245
H -1.582 -2.101 -0.486
H -2.592 -0.863 -0.174
H 0.347 -2.594 1.133
C -1.160 2.210 -0.837
H -1.127 3.301 -0.955
C -1.369 -1.336 1.401
C 3.027 1.199 -0.237
C 1.075 1.755 -1.564
H 1.074 -2.530 3.416
H -0.021 -0.152 -0.343
H -2.190 1.877 -0.967
H -0.092 1.349 -3.880
H -0.772 2.913 -3.383
H 0.329 -0.959 3.689
H -3.177 -1.978 2.399
C 3.198 2.825 -2.012
H -0.838 1.964 0.172
S -1.313 -2.734 3.690
H -2.891 -4.435 1.979
H 4.824 2.243 -0.742
H -1.758 1.449 -3.294
H 1.392 3.215 -3.097
C 0.105 -1.668 1.667
H 3.476 0.630 0.559
H 3.784 3.524 -2.591
C 1.680 1.006 -0.534
H -1.578 -0.368 1.864
O 2.160 -0.484 1.915
N 0.870 0.057 0.108
N -1.651 -1.203 -0.024
C 3.777 2.109 -0.976
N -0.310 1.538 -1.814
C -0.749 1.837 -3.164
C 1.847 2.649 -2.298
C 0.222 -1.907 3.167
H -1.471 -4.100 1.003
C -2.207 -2.403 2.137
H -3.068 -3.519 0.483